Electron affinities of radicals, computed (isolated molecules, 298.15 K, from a machine-learned potential, ±2 kJ/mol)

{"radical": "FC(F)(F)c1cncc([S])c1", "anion": "FC(F)(F)c1cncc([S-])c1", "electron_affinity_kj_per_mol": 291}